A relaxed molecule: calculated positions (Å); atoms in the order of the SMILES, hydrogens last

N[C@H](N[C@H]1CO1)C(=O)O

17
N[C@H](N[C@H]1CO1)C(=O)O
N 0.310 1.340 1.168
C -0.058 0.930 -0.177
N 0.228 -0.454 -0.469
C -0.755 -1.352 0.024
C -0.377 -2.723 0.338
O -0.584 -1.760 1.378
C 0.684 1.796 -1.202
O 0.847 1.450 -2.341
O 1.087 2.969 -0.723
H -0.416 1.094 1.826
H 1.135 0.819 1.445
H -1.123 1.173 -0.303
H 0.387 -0.568 -1.463
H -1.795 -1.130 -0.215
H 0.656 -3.010 0.190
H -1.118 -3.509 0.288
H 0.893 2.933 0.233